# Bond lengths and angles (computed, gas phase, atoms numbered as in the SMILES, hydrogens last)

## O=C[C@H]1CCCCN[C@H]1O

bond: length (Å)
O1=C2: 1.205
C2-C3: 1.515
C3-C4: 1.524
C4-C5: 1.526
C5-C6: 1.524
C6-C7: 1.524
C7-N8: 1.464
N8-C9: 1.443
C9-O10: 1.414
C9-C3: 1.531

angle: value (degrees)
O1-C2-C3: 124.7
C2-C3-C4: 113.1
C2-C3-C9: 106.9
C4-C3-C9: 115.5
C3-C4-C5: 112.6
C4-C5-C6: 115.1
C5-C6-C7: 114.9
C6-C7-N8: 111.7
C7-N8-C9: 118.5
N8-C9-O10: 108.0
N8-C9-C3: 112.2
O10-C9-C3: 111.2

## O=C[C@H]1CCCS1

bond: length (Å)
O1=C2: 1.207
C2-C3: 1.511
C3-C4: 1.521
C4-C5: 1.524
C5-C6: 1.523
C6-S7: 1.826
S7-C3: 1.833

angle: value (degrees)
O1-C2-C3: 124.2
C2-C3-C4: 113.4
C2-C3-S7: 106.9
C4-C3-S7: 106.5
C3-C4-C5: 106.2
C4-C5-C6: 106.6
C5-C6-S7: 106.4
C6-S7-C3: 93.7

## O=C[C@H]1CCCS[C@H]1[N+](=O)[O-]

bond: length (Å)
O1=C2: 1.205
C2-C3: 1.513
C3-C4: 1.532
C4-C5: 1.523
C5-C6: 1.519
C6-S7: 1.809
S7-C8: 1.795
C8-N9: 1.512
N9=O10: 1.214
N9-O11: 1.225
C8-C3: 1.523

angle: value (degrees)
O1-C2-C3: 123.9
C2-C3-C4: 110.9
C2-C3-C8: 110.7
C4-C3-C8: 117.3
C3-C4-C5: 112.8
C4-C5-C6: 111.7
C5-C6-S7: 112.3
C6-S7-C8: 99.6
S7-C8-N9: 108.9
S7-C8-C3: 113.7
N9-C8-C3: 112.8
C8-N9-O10: 116.8
C8-N9-O11: 117.5
O10-N9-O11: 125.6